**Geometry of COCC=C=CBr, C5H7BrO (computed, isolated molecules, Å, at the energy minimum)**

14
C5H7BrO
C 1.620 -1.184 0.169
O 1.028 -0.860 1.412
C -0.310 -0.436 1.275
C -0.399 0.933 0.650
C -0.985 1.154 -0.498
C -1.567 1.321 -1.649
Br -0.606 1.147 -3.275
H 1.060 -1.981 -0.330
H 1.665 -0.319 -0.496
H 2.627 -1.529 0.382
H -0.886 -1.152 0.679
H -0.718 -0.408 2.284
H 0.079 1.749 1.181
H -2.608 1.566 -1.784

Rotational constants (GHz): 3.824, 0.670, 0.587